Geometry (calculated, isolated molecules, Å, at the energy minimum):

13
C3H7BrOS
H 0.9820 -0.2593 -2.5125
H -0.0859 1.7084 2.0979
H 0.3156 -0.0409 1.8816
H -1.7827 -0.8250 0.1613
C -0.4014 0.7548 1.6978
H 1.6820 0.5374 -1.0801
C -0.9787 -0.2796 -0.3348
H -1.3006 0.0391 -1.3221
Br -1.9891 0.2465 2.7621
C 1.4594 -0.4176 -1.5480
O -0.6906 0.9206 0.3665
H 2.3839 -0.9706 -1.6923
S 0.4061 -1.4139 -0.4774
SMILES: CSCOCBr

14
C4H7NOS
H -2.7779 0.0806 1.0344
H -2.9090 -1.5406 0.3294
N 3.1394 1.0624 -1.6417
S -1.3724 -0.2287 -0.8964
H 0.2177 1.5068 -0.9914
H -1.5054 -1.1321 1.3318
H -0.7934 1.6546 0.4664
H 1.1967 -1.1808 -0.5851
C 1.6840 -0.3945 -0.0039
C -0.2412 0.9623 -0.1630
C 2.5146 0.4140 -0.9170
O 0.7425 0.3930 0.6806
H 2.3230 -0.8483 0.7483
C -2.2186 -0.7487 0.6076
SMILES: CSCOCC#N